**Conformers (calculated, gas phase, atoms numbered as in the SMILES, hydrogens last, machine-learned potential, ±0.1 kcal/mol)**

C=CC/C(=N\O)C(C)=O

{"conformer": "1", "shape": "C1-C2-C3-C4 -111°; C2-C3-C4-N5 -81°; C4-N5-O6-H15 -178°; C3-C4-C7-C8 -175°", "energy_above_the_lowest_kcal_per_mol": 0.00}
{"conformer": "2", "shape": "C1-C2-C3-C4 -113°; C2-C3-C4-N5 94°; C4-N5-O6-H15 180°; C3-C4-C7-C8 -179°", "energy_above_the_lowest_kcal_per_mol": 0.25}
{"conformer": "3", "shape": "C1-C2-C3-C4 9°; C2-C3-C4-N5 -86°; C4-N5-O6-H15 -178°; C3-C4-C7-C8 -176°", "energy_above_the_lowest_kcal_per_mol": 0.58}

C=CC/C(=N/O)C1CC1

{"conformer": "1", "shape": "C1-C2-C3-C4 -128°; C2-C3-C4-N5 -110°; C4-N5-O6-H15 178°; C3-C4-C7-C8 -61°", "energy_above_the_lowest_kcal_per_mol": 0.00}
{"conformer": "2", "shape": "C1-C2-C3-C4 -119°; C2-C3-C4-N5 99°; C4-N5-O6-H15 178°; C3-C4-C7-C8 -61°", "energy_above_the_lowest_kcal_per_mol": 0.56}
{"conformer": "3", "shape": "C1-C2-C3-C4 117°; C2-C3-C4-N5 114°; C4-N5-O6-H15 -180°; C3-C4-C7-C8 143°", "energy_above_the_lowest_kcal_per_mol": 0.76}
{"conformer": "4", "shape": "C1-C2-C3-C4 26°; C2-C3-C4-N5 -104°; C4-N5-O6-H15 178°; C3-C4-C7-C8 -79°", "energy_above_the_lowest_kcal_per_mol": 1.02}
{"conformer": "5", "shape": "C1-C2-C3-C4 12°; C2-C3-C4-N5 -112°; C4-N5-O6-H15 180°; C3-C4-C7-C8 142°", "energy_above_the_lowest_kcal_per_mol": 1.13}